**Reaction enthalpies from bond strengths (calculated, isolated molecules, 298.15 K, bond dissociation enthalpies in kJ/mol, from a machine-learned potential, ±2 kJ/mol)**

CC(C)C1CCN(N(C)C)CC1 + hydrogen peroxide (OO) -> CC(O)C1CCN(N(C)C)CC1 + methanol (CO); broken C-C in CC(C)C1CCN(N(C)C)CC1 365.3, O-O in hydrogen peroxide (OO) 209.5; formed C-O in CC(O)C1CCN(N(C)C)CC1 397.1, C-O in methanol (CO) 384.1; ΔH 574.8 - 781.2 = -206.4 kJ/mol

CC(C)C1CCNCC1 + hydrogen bromide (Br) -> CC(C)Br + piperidine (C1CCNCC1); broken C-C in CC(C)C1CCNCC1 359.2, Br-H in hydrogen bromide (Br) 364.7; formed C-Br in CC(C)Br 297.8, C-H in piperidine (C1CCNCC1) 414.5; ΔH 723.9 - 712.3 = 11.6 kJ/mol

CC(C)N1CCC(Br)CC1 + bromine (BrBr) -> bromomethane (CBr) + CC(Br)N1CCC(Br)CC1; broken C-C in CC(C)N1CCC(Br)CC1 339.8, Br-Br in bromine (BrBr) 192.5; formed C-Br in bromomethane (CBr) 293.5, C-Br in CC(Br)N1CCC(Br)CC1 292.7; ΔH 532.3 - 586.2 = -53.9 kJ/mol

CC(C)N1CCC(C(F)(F)F)CC1 + hydrogen peroxide (OO) -> OC(F)(F)F + CC(C)N1CCC(O)CC1; broken C-C in CC(C)N1CCC(C(F)(F)F)CC1 423.6, O-O in hydrogen peroxide (OO) 209.5; formed C-O in OC(F)(F)F 479.6, C-O in CC(C)N1CCC(O)CC1 401.3; ΔH 633.1 - 880.9 = -247.8 kJ/mol